Computed reaction thermochemistry (isolated molecules, 298.15 K, ±0.7 kcal/mol)

reaction	reaction enthalpy (kcal/mol)	Gibbs energy of reaction (kcal/mol)
CC(Cl)C1CCN(N(C)C)C1 → C=CC1CCN(N(C)C)C1 + Cl (hydrogen chloride)	18.2	6.6
C=CC1CC(Cl)N(N(C)C)C1 + Cl (hydrogen chloride) → C=CC1CCN(N(C)C)C1 + ClCl (chlorine)	36.3	35.7